**Calculated geometry (gas phase, Å, at the energy minimum)**

18
C6H11Cl
H 0.8533 -1.6521 -2.2185
C -0.1992 0.7526 0.9951
H -0.8794 0.3974 1.7561
H 1.0736 -0.9718 0.8446
H -1.5070 2.5107 0.5938
C 0.2332 -2.1839 -1.4955
C -0.5832 2.0324 0.3086
C 0.5449 2.0167 1.3061
C 0.4795 -0.3239 0.1956
H 0.3795 2.4841 2.2642
H 0.8734 -2.8317 -0.8984
Cl -1.5707 -2.0781 0.5125
C -0.4770 -1.1847 -0.6095
H -0.3218 2.1348 -0.7352
H -0.4789 -2.8034 -2.0352
H 1.1711 0.1430 -0.5135
H -1.1423 -0.5514 -1.1939
H 1.5508 2.1092 0.9231
SMILES: C[C@@H](Cl)CC1CC1

29
C9H15N3OSi
C 2.8062 -0.5233 1.6409
C -0.6691 1.3055 -1.8263
H 1.9764 0.0055 2.1038
N 1.6242 1.9580 -1.7998
N 3.0421 1.0978 -0.2468
C -3.3649 -0.3688 -0.7694
H -2.5673 -0.6577 2.4376
Si -1.7355 -0.6025 0.1083
C 3.6312 0.4112 0.8066
C -1.8441 -0.0556 1.8857
H 3.4641 -0.9443 2.3936
C -1.1571 -2.3697 -0.0022
H -1.8620 -3.0441 0.4860
N 0.8029 0.3908 -0.1938
H -2.1462 0.9894 1.9617
C 0.4078 2.0317 -2.3231
H 2.3717 -1.3062 1.0243
H -3.6922 0.6713 -0.7361
O 4.8124 0.5975 1.0130
H 3.6865 1.6974 -0.7396
H -1.6484 1.3870 -2.2738
C 1.7548 1.1310 -0.7495
H -0.1882 -2.4800 0.4859
H -0.8733 -0.1619 2.3709
H 0.2944 2.6969 -3.1702
C -0.4319 0.4754 -0.7368
H -3.3046 -0.6721 -1.8155
H -4.1403 -0.9728 -0.2956
H -1.0497 -2.6873 -1.0398
SMILES: CC(=O)Nc1nccc([Si](C)(C)C)n1

14
C5H3F3O3
F -2.4105 0.5692 -0.3210
F -0.7256 1.2471 -1.4828
O 2.2949 1.2779 1.5025
C 1.5435 0.5794 0.9094
H -0.8719 -1.4530 0.3253
C 0.9259 -0.9148 -0.7024
O 1.9664 -0.2083 -0.1497
C 0.0665 0.3646 1.1430
O 1.0806 -1.6887 -1.5871
C -1.3098 0.1618 -0.9605
H -0.4366 1.3280 1.1602
C -0.3751 -0.5414 0.0025
H -0.0630 -0.0968 2.1189
F -1.6851 -0.6251 -1.9583
SMILES: O=C1C[C@@H](C(F)(F)F)C(=O)O1

21
C9H10O2
C 1.0779 0.2693 -0.0816
H -1.2021 3.1927 2.5501
C -0.1156 1.6534 1.5157
H 1.8202 2.1092 0.7119
C 0.1405 -1.7028 -2.1726
C 0.2051 -3.0678 -2.7869
H 0.2593 2.6638 3.3750
H 1.9393 0.0867 -0.7065
C -1.1028 -0.4040 0.6974
H 1.0688 -3.6036 -2.4000
C -1.1629 0.7348 1.4933
C 0.0191 -0.6242 -0.0811
H -2.0414 0.9125 2.0994
H 0.2708 -2.9739 -3.8645
H -0.6835 -3.6324 -2.5126
C -0.1741 2.8703 2.3956
H -1.9147 -1.1165 0.6741
O 0.1368 -0.6607 -2.7637
H 0.3804 3.6975 1.9564
O 0.0788 -1.8075 -0.8156
C 1.0001 1.4032 0.7162
SMILES: CC(=O)Oc1ccc(C)cc1